## Calculated isomers (isolated molecules, 298.15 K)

### C5H8BNO4 (±2 kJ/mol)

isomer: ΔH relative to the lowest isomer listed (kJ/mol)
COC(=O)/N=C/C=C/B(O)O: 91
CC(=O)[C@](O)(C#N)CB(O)O: 43
N#CC[C@H](O)C(=O)CB(O)O: 38
NC(=O)CC(=O)/C=C\B(O)O: 8
NC(=O)/C=C/C(=O)CB(O)O: 0

### C11H12N2O (±1 kJ/mol)

C/N=C(/CC#N)COc1ccccc1: 1
C/N=C(\CC#N)COc1ccccc1: 0

### C13H17F4NO2Si (±1.3 kJ/mol)

C[Si](C)(C)[C@]1(F)CC[C@](C#CC#N)(OC(F)(F)F)CCO1: 6
C[Si](C)(C)[C@]1(F)CC[C@@](C#CC#N)(OC(F)(F)F)CCO1: 0

### C6H4N4 (±1.9 kJ/mol)

N#C[C@H]1Cc2cnnnc21: 305
C#Cc1c[nH]nc1NC#N: 226
c1cc2nnccc2nn1: 181
c1cc2cnncc2nn1: 180
c1cc2cnnnc2cn1: 158
c1cc2nnncc2cn1: 156
c1cnc2cnnnc2c1: 146
c1cc2ncnnc2cn1: 91
c1cnc2nncnc2c1: 88
c1cc2ncncc2nn1: 82
c1cnc2nccnc2n1: 12
c1cnc2ncncc2n1: 0

### C7H10O2 (±0.8 kJ/mol)

CC(=O)/C=C(/O)C1CC1: 37
CC(=O)/C=C(\O)C1CC1: 0

### C10H11FOS (±1 kJ/mol)

C=CO[C@H](/C=C\CF)c1cccs1: 8
C=CO[C@H](/C=C/CF)c1cccs1: 0

### C12H13N7O2S2 (±1.4 kJ/mol)

N[C@H](/C=N/c1nnsn1)S(=O)(=O)CCc1cccc2c[nH]nc12: 13
N[C@H](/C=N\c1nnsn1)S(=O)(=O)CCc1cccc2c[nH]nc12: 0

### C5H10NOP (±1.5 kJ/mol)

CP(C)CC(N)=C=O: 119
CP(C)C(=C=O)CN: 82
CC(=O)/N=C/P(C)C: 42
CP(C)[C@H]1CC(=O)N1: 38
CP(C)[C@H]1CNC1=O: 28
CP(C)/C=C/C(N)=O: 0